Calculated deprotonation enthalpies (gas phase, 298.15 K, ±0.4 kcal/mol):

**CCCCC(C)=O**

ion formed	atom	deprotonation enthalpy (kcal/mol)
CCC[CH-]C(C)=O	C	366.6
[CH2-]C(=O)CCCC	C	367.4

**CCCCCC(=O)O**

ion formed	atom	deprotonation enthalpy (kcal/mol)
CCCCCC(=O)[O-]	O	345.6
CCCC[CH-]C(=O)O	C	367.3